Conformers of N#CC/C=C/OC[C@@H]1CO1 (computed, isolated molecules, atoms numbered as in the SMILES, hydrogens last, ±0.1 kcal/mol):

conformer  shape                                                                    ΔE (kcal/mol)
1          C2-C3-C4-C5 2°; C4-C5-O6-C7 -1°; C5-O6-C7-C8 -179°; O6-C7-C8-C9 -96°     0.00
2          C2-C3-C4-C5 121°; C4-C5-O6-C7 1°; C5-O6-C7-C8 -180°; O6-C7-C8-C9 153°    0.11
3          C2-C3-C4-C5 1°; C4-C5-O6-C7 0°; C5-O6-C7-C8 -180°; O6-C7-C8-C9 154°      0.19
4          C2-C3-C4-C5 -117°; C4-C5-O6-C7 -1°; C5-O6-C7-C8 -179°; O6-C7-C8-C9 -94°  0.31
5          C2-C3-C4-C5 -4°; C4-C5-O6-C7 -165°; C5-O6-C7-C8 74°; O6-C7-C8-C9 -100°   0.94